# Reaction thermochemistry, calculated (gas phase, 298.15 K, ±0.04 eV)

{"reaction": "C#CCN(C)C(=O)CCc1ccccc1 + O[N+](=O)[O-] -> C#CCN(C)C(=O)CCc1ccccc1[N+](=O)[O-] + O", "type": "nitration of the aromatic ring with nitric acid", "heat_of_reaction_ev": -1.284}
{"reaction": "C(=CCC1CO1)Cc1ccccc1 + O[N+](=O)[O-] -> O=[N+]([O-])c1ccc(CC=CCC2CO2)cc1 + O", "type": "nitration of the aromatic ring with nitric acid", "heat_of_reaction_ev": -1.341}
{"reaction": "C=Cc1ccc(OC(C)=O)cc1 + O -> CC(=O)Oc1ccc(C(C)O)cc1", "type": "addition of water to the C=C bond", "heat_of_reaction_ev": -0.431}